# Reaction enthalpies from bond strengths, computed (gas phase, 298.15 K, bond dissociation enthalpies in kcal/mol, from a machine-learned potential, ±0.5 kcal/mol)

CC(=O)OCCl + CCl (chloromethane) → COCCl + CC(=O)Cl (acetyl chloride)
Broken: O-C in CC(=O)OCCl 94.9, C-Cl in CCl (chloromethane) 83.6
Formed: O-C in COCCl 84.1, C-Cl in CC(=O)Cl (acetyl chloride) 84.2
ΔH = 178.5 - 168.3 = 10.2 kcal/mol

COP(=O)(OC)OCCSC + BrBr (bromine) → COP(=O)(OC)OCBr + CSCBr
Broken: C-C in COP(=O)(OC)OCCSC 83.1, Br-Br in BrBr (bromine) 46.0
Formed: C-Br in COP(=O)(OC)OCBr 68.9, C-Br in CSCBr 62.6
ΔH = 129.1 - 131.5 = -2.4 kcal/mol